Calculated effects of one substituent (gas phase, 298.15 K, from a machine-learned potential, ±2 kJ/mol)

Addition of methanol to the carbonyl group with CO

substituent,molecule,product,reaction enthalpy (kJ/mol)
methylsulfonyl,CS(=O)(=O)CC(=O)CBr,COC(O)(CBr)CS(C)(=O)=O,-61
acetoxy,CC(=O)OCC(=O)CBr,COC(O)(CBr)COC(C)=O,-57
mercapto,O=C(CS)CBr,COC(O)(CS)CBr,-56
cyano,N#CCC(=O)CBr,COC(O)(CBr)CC#N,-56
fluoro,O=C(CF)CBr,COC(O)(CF)CBr,-55
carboxy,O=C(O)CC(=O)CBr,COC(O)(CBr)CC(=O)O,-55
bromo,O=C(CBr)CBr,COC(O)(CBr)CBr,-54
ethynyl,C#CCC(=O)CBr,C#CCC(O)(CBr)OC,-53
methoxy,COCC(=O)CBr,COCC(O)(CBr)OC,-52
hydroxy,O=C(CO)CBr,COC(O)(CO)CBr,-52
chloro,O=C(CCl)CBr,COC(O)(CCl)CBr,-51
trifluoromethyl,O=C(CBr)CC(F)(F)F,COC(O)(CBr)CC(F)(F)F,-51
4-nitrophenyl,O=C(CBr)Cc1ccc([N+](=O)[O-])cc1,COC(O)(CBr)Cc1ccc([N+](=O)[O-])cc1,-51
dimethylamino,CN(C)CC(=O)CBr,COC(O)(CBr)CN(C)C,-51
H,CC(=O)CBr,COC(C)(O)CBr,-48
4-methoxyphenyl,COc1ccc(CC(=O)CBr)cc1,COc1ccc(CC(O)(CBr)OC)cc1,-48
benzyl,O=C(CBr)CCc1ccccc1,COC(O)(CBr)CCc1ccccc1,-45
ethyl,CCCC(=O)CBr,CCCC(O)(CBr)OC,-45
aminomethyl,NCCC(=O)CBr,COC(O)(CBr)CCN,-42
isopropyl,CC(C)CC(=O)CBr,COC(O)(CBr)CC(C)C,-37

Bond dissociation enthalpy

substituent,molecule,product,bond dissociation enthalpy (kJ/mol)
phenyl,NCC1CCN(c2ccccc2)CC1,NCC1C[CH]N(c2ccccc2)CC1 + [H],364
aminomethyl,NCC1CCN(CN)CC1,NCC1C[CH]N(CN)CC1 + [H],381
tert-butyl,CC(C)(C)N1CCC(CN)CC1,CC(C)(C)N1[CH]CC(CN)CC1 + [H],381
hydroxymethyl,NCC1CCN(CO)CC1,NCC1C[CH]N(CO)CC1 + [H],383
H,NCC1CCNCC1,NCC1C[CH]NCC1 + [H],384
dimethylamino,CN(C)N1CCC(CN)CC1,CN(C)N1[CH]CC(CN)CC1 + [H],385
methyl,CN1CCC(CN)CC1,CN1[CH]CC(CN)CC1 + [H],385
carbamoyl,NCC1CCN(C(N)=O)CC1,NCC1C[CH]N(C(N)=O)CC1 + [H],386
cyclopropyl,NCC1CCN(C2CC2)CC1,NCC1C[CH]N(C2CC2)CC1 + [H],387
nitro,NCC1CCN([N+](=O)[O-])CC1,NCC1C[CH]N([N+](=O)[O-])CC1 + [H],388
amino,NCC1CCN(N)CC1,NCC1C[CH]N(N)CC1 + [H],389
methylthio,CSN1CCC(CN)CC1,CSN1[CH]CC(CN)CC1 + [H],389
ethynyl,C#CN1CCC(CN)CC1,C#CN1[CH]CC(CN)CC1 + [H],390
mercapto,NCC1CCN(S)CC1,NCC1C[CH]N(S)CC1 + [H],391
carboxy,NCC1CCN(C(=O)O)CC1,NCC1C[CH]N(C(=O)O)CC1 + [H],393
acetamido,CC(=O)NN1CCC(CN)CC1,CC(=O)NN1[CH]CC(CN)CC1 + [H],396
cyano,N#CN1CCC(CN)CC1,N#CN1[CH]CC(CN)CC1 + [H],396
fluoro,NCC1CCN(F)CC1,NCC1C[CH]N(F)CC1 + [H],397
hydroxy,NCC1CCN(O)CC1,NCC1C[CH]N(O)CC1 + [H],399
methylsulfonyl,CS(=O)(=O)N1CCC(CN)CC1,CS(=O)(=O)N1[CH]CC(CN)CC1 + [H],399

Deprotonation enthalpy

substituent,molecule,product,deprotonation enthalpy (kJ/mol)
carbamoyl,COC(=O)CNC(=O)OCC(N)=O,COC(=O)[CH-]NC(=O)OCC(N)=O,1459
carboxy,COC(=O)CNC(=O)OCC(=O)O,COC(=O)[CH-]NC(=O)OCC(=O)O,1464
acetamido,COC(=O)CNC(=O)OCNC(C)=O,COC(=O)[CH-]NC(=O)OCNC(C)=O,1477
nitro,COC(=O)CNC(=O)OC[N+](=O)[O-],COC(=O)[CH-]NC(=O)OC[N+](=O)[O-],1481
cyano,COC(=O)CNC(=O)OCC#N,COC(=O)[CH-]NC(=O)OCC#N,1486
hydroxymethyl,COC(=O)CNC(=O)OCCO,COC(=O)[CH-]NC(=O)OCCO,1488
formyl,COC(=O)CNC(=O)OCC=O,COC(=O)[CH-]NC(=O)OCC=O,1489
trifluoromethyl,COC(=O)CNC(=O)OCC(F)(F)F,COC(=O)[CH-]NC(=O)OCC(F)(F)F,1492
aminomethyl,COC(=O)CNC(=O)OCCN,COC(=O)[CH-]NC(=O)OCCN,1494
fluoro,COC(=O)CNC(=O)OCF,COC(=O)[CH-]NC(=O)OCF,1495
acetoxy,COC(=O)CNC(=O)OCOC(C)=O,COC(=O)[CH-]NC(=O)OCOC(C)=O,1498
mercapto,COC(=O)CNC(=O)OCS,COC(=O)[CH-]NC(=O)OCS,1498
bromo,COC(=O)CNC(=O)OCBr,COC(=O)[CH-]NC(=O)OCBr,1500
ethynyl,C#CCOC(=O)NCC(=O)OC,C#CCOC(=O)N[CH-]C(=O)OC,1505
dimethylamino,COC(=O)CNC(=O)OCN(C)C,COC(=O)[CH-]NC(=O)OCN(C)C,1508
benzyl,COC(=O)CNC(=O)OCCc1ccccc1,COC(=O)[CH-]NC(=O)OCCc1ccccc1,1508
phenyl,COC(=O)CNC(=O)OCc1ccccc1,COC(=O)[CH-]NC(=O)OCc1ccccc1,1509
tert-butyl,COC(=O)CNC(=O)OCC(C)(C)C,COC(=O)[CH-]NC(=O)OCC(C)(C)C,1512
isopropyl,COC(=O)CNC(=O)OCC(C)C,COC(=O)[CH-]NC(=O)OCC(C)C,1513
cyclopropyl,COC(=O)CNC(=O)OCC1CC1,COC(=O)[CH-]NC(=O)OCC1CC1,1514